Geometry (calculated, isolated molecules, Å, at the energy minimum):

13
C4H5N3S
H 0.346 -2.672 -0.337
N -0.041 1.678 0.229
N -1.965 0.481 -0.494
C -1.310 1.592 -0.175
C -1.267 -0.653 -0.408
C 0.633 0.538 0.323
H 2.362 1.914 0.843
N 0.766 -1.890 0.139
H -1.854 2.522 -0.247
H 1.750 -1.821 -0.070
C 0.061 -0.700 -0.003
S 2.302 0.579 0.875
H -1.784 -1.568 -0.674
SMILES: Nc1cncnc1S

14
C3H5N5O
N 0.058 0.776 -1.386
H 1.825 0.282 -2.399
C 1.210 0.139 -1.529
H 2.460 -1.866 0.822
N -0.404 0.338 -0.219
N 0.378 -0.542 0.423
C -1.625 0.805 0.255
N 2.433 -1.573 -0.141
H -3.566 0.652 2.457
C 1.407 -0.683 -0.397
H 3.334 -1.263 -0.462
O -3.316 1.021 1.607
N -2.082 0.401 1.369
H -2.112 1.514 -0.400
SMILES: Nc1cnn(/C=N/O)n1

14
C4H4N4O2
O -0.140 3.124 -0.291
O -1.808 2.591 1.091
C 0.780 -0.876 -0.518
N 1.784 -1.359 -1.274
H -2.133 1.748 1.453
N 0.568 0.431 -0.511
H 0.090 -2.805 0.259
C -0.056 -1.733 0.246
C -0.456 0.817 0.248
N -1.257 0.056 0.976
C -0.767 2.301 0.307
N -1.044 -1.270 0.971
H 2.052 -2.322 -1.224
H 2.388 -0.702 -1.733
SMILES: Nc1cnnc(C(=O)O)n1

33
C11H15ClN4OS
N 1.965 2.022 2.863
N -1.416 2.757 0.591
H 1.974 -0.131 -0.139
C 1.089 1.068 2.595
N -1.268 -0.124 0.166
C 0.635 3.470 1.675
C -0.306 2.481 1.345
Cl 1.522 -0.480 3.249
H -1.346 -3.831 -2.789
N 1.716 3.250 2.400
H -2.087 -0.712 0.040
H 0.507 4.488 1.327
C -0.343 -0.804 -2.059
C -0.716 -3.138 -2.240
H 1.486 0.064 -3.043
H 1.742 -1.496 -2.240
C -0.161 -0.773 -0.524
C 1.171 -0.570 -2.220
H -1.747 1.968 0.049
C -0.085 1.203 1.854
C -1.084 0.110 1.603
H 0.909 1.111 -0.837
C 1.127 0.046 -0.798
H -0.873 0.104 -2.344
H -1.416 3.639 0.109
H -2.050 0.449 1.988
S -1.043 -3.376 -0.478
O -1.035 -1.849 -2.696
C 0.193 -2.156 0.028
H 0.243 -2.146 1.115
H 1.167 -2.487 -0.333
H 0.335 -3.375 -2.423
H -0.807 -0.781 2.166
SMILES: Nc1cnnc(Cl)c1CN[C@]12CC[C@H]1OCSC2